Geometry, calculated (isolated molecules, Å, at the energy minimum)

16
C5H9ClO
H 0.8070 1.4596 -1.0479
H 1.7352 1.1172 0.6636
H 2.2715 -1.1743 0.8018
Cl 0.8244 -0.3827 -2.5010
O 2.2357 -0.6587 1.6109
C 0.0362 0.7659 -1.3569
C -0.5905 0.0158 -0.2252
H 1.2560 0.9317 2.3452
C -1.9061 -0.6284 -0.5438
C 1.3261 0.4141 1.3903
H -0.5330 -0.6841 1.7333
H -0.7110 1.2944 -1.9420
H -2.2701 -1.2198 0.2929
H -2.6553 0.1275 -0.7862
H -1.8092 -1.2784 -1.4143
C -0.0169 -0.0996 0.9793

Structure: C/C(=C/CO)CCl